## Conformers (computed, isolated molecules, atoms numbered as in the SMILES, hydrogens last, ±0.1 kcal/mol)

### CC[C@@H](O)[C@@H]1C[C@@H]2CCC[C@H]2[C@@H]1OC

conformer: shape | relative energy (kcal/mol)
1: C1-C2-C3-O4 63°; C2-C3-O4-H21 -171°; C2-C3-C5-C6 -58°; C11-C12-O13-C14 70°; hydrogen bond O4-H···O13 2.04 Å | 0.00
2: C1-C2-C3-O4 64°; C2-C3-O4-H21 -171°; C2-C3-C5-C6 -59°; C11-C12-O13-C14 70°; hydrogen bond O4-H···O13 2.02 Å | 0.01
3: C1-C2-C3-O4 178°; C2-C3-O4-H21 -171°; C2-C3-C5-C6 -57°; C11-C12-O13-C14 70°; hydrogen bond O4-H···O13 2.00 Å | 0.33
4: C1-C2-C3-O4 -50°; C2-C3-O4-H21 -166°; C2-C3-C5-C6 -65°; C11-C12-O13-C14 69°; hydrogen bond O4-H···O13 2.03 Å | 2.56
5: C1-C2-C3-O4 62°; C2-C3-O4-H21 72°; C2-C3-C5-C6 64°; C11-C12-O13-C14 72°; hydrogen bond O4-H···O13 1.99 Å | 2.62

### CC[C@@H](O)[C@@H]1C[C@H]2CCC[C@H]2[C@@H]1OC

1: C1-C2-C3-O4 60°; C2-C3-O4-H21 171°; C2-C3-C5-C6 -70°; C11-C12-O13-C14 80°; hydrogen bond O4-H···O13 1.92 Å | 0.00
2: C1-C2-C3-O4 62°; C2-C3-O4-H21 176°; C2-C3-C5-C6 -69°; C11-C12-O13-C14 76°; hydrogen bond O4-H···O13 1.92 Å | 1.39
3: C1-C2-C3-O4 61°; C2-C3-O4-H21 -65°; C2-C3-C5-C6 175°; C11-C12-O13-C14 79° | 2.13
4: C1-C2-C3-O4 -62°; C2-C3-O4-H21 -64°; C2-C3-C5-C6 173°; C11-C12-O13-C14 80° | 2.42
5: C1-C2-C3-O4 57°; C2-C3-O4-H21 76°; C2-C3-C5-C6 62°; C11-C12-O13-C14 67°; hydrogen bond O4-H···O13 1.95 Å | 3.20

### C=Cc1nc(C(C)(C)C)nnc1S(N)(=O)=O

1: C1-C2-C3-N4 0°; N4-C5-C6-C7 3°; N11-C12-S13-N14 1°; C12-S13-N14-H29 -64° | 0.00
2: C1-C2-C3-N4 152°; N4-C5-C6-C7 -178°; N11-C12-S13-N14 14°; C12-S13-N14-H29 -58° | 2.36
3: C1-C2-C3-N4 -7°; N4-C5-C6-C7 58°; N11-C12-S13-N14 110°; C12-S13-N14-H29 127° | 4.16

### CC(=O)[C@@H]1C(=O)NC(=O)[C@@H]1[S@@](C)=O

1: C1-C2-C4-C5 -109°; C8-C10-S11-C12 82° | 0.00
2: C1-C2-C4-C5 -9°; C8-C10-S11-C12 147° | 1.69

### CC(=O)[C@@H]1C(=O)NC(=O)[C@H]1[S@@](C)=O

1: C1-C2-C4-C5 -72°; C8-C10-S11-C12 -64° | 0.00
2: C1-C2-C4-C5 -79°; C8-C10-S11-C12 46° | 0.52

### CC(=O)[C@@H]1C(=O)NC(=O)[C@H]1[S@](C)=O

1: C1-C2-C4-C5 -66°; C8-C10-S11-C12 -170° | 0.00
2: C1-C2-C4-C5 -78°; C8-C10-S11-C12 -81° | 0.25